Calculated conformers (isolated molecules, atoms numbered as in the SMILES, hydrogens last, ±0.004 eV):

**NNc1nnno1**

conformer  shape                               energy above the lowest (eV)
1          H8-N1-N2-C3 -78°; N1-N2-C3-N4 13°   0.000
2          H8-N1-N2-C3 -42°; N1-N2-C3-N4 166°  0.052
3          H8-N1-N2-C3 137°; N1-N2-C3-N4 163°  0.128
4          H8-N1-N2-C3 103°; N1-N2-C3-N4 12°   0.180

10
NNc1nnno1 conformer 1, 0.000 eV
N 1.59 -0.98 0.44
N 0.22 -0.80 0.70
C -0.47 0.13 0.02
N -0.06 0.76 -1.06
N -1.13 1.55 -1.38
N -2.09 1.44 -0.60
O -1.69 0.45 0.41
H 1.67 -1.51 -0.42
H 2.01 -0.07 0.26
H -0.05 -0.98 1.65

10
NNc1nnno1 conformer 2, 0.052 eV
N -0.84 -1.67 -0.40
N -0.69 -0.64 0.53
C 0.10 0.43 0.30
N 0.10 1.55 0.98
N 1.10 2.27 0.39
N 1.66 1.69 -0.55
O 0.99 0.38 -0.67
H -0.93 -1.28 -1.33
H -0.01 -2.25 -0.38
H -1.48 -0.48 1.13

10
NNc1nnno1 conformer 3, 0.128 eV
N -0.92 0.41 -1.48
N 0.01 0.78 -0.50
C 0.26 -0.09 0.50
N 1.30 -0.03 1.29
N 1.07 -1.04 2.18
N 0.02 -1.67 1.97
O -0.60 -1.04 0.80
H -1.51 1.20 -1.69
H -0.44 0.12 -2.33
H 0.80 1.35 -0.75

10
NNc1nnno1 conformer 4, 0.180 eV
N 1.17 -0.96 -1.00
N 0.44 0.21 -0.77
C -0.29 0.28 0.37
N -0.26 -0.51 1.40
N -1.16 0.07 2.26
N -1.69 1.10 1.81
O -1.12 1.30 0.48
H 0.70 -1.54 -1.68
H 2.09 -0.72 -1.33
H 0.11 0.76 -1.54

**COB(OCF)c1ccc(C#N)c(B(O)O)c1**

conformer  shape                                                                                                                            energy above the lowest (eV)
1          C1-O2-B3-O4 -172°; O2-B3-O4-C5 -3°; B3-O4-C5-F6 -83°; O2-B3-C7-C8 -152°; C10-C13-B14-O15 177°; hydrogen bond O16-H···N12 2.24 Å  0.000
2          C1-O2-B3-O4 -172°; O2-B3-O4-C5 -2°; B3-O4-C5-F6 -81°; O2-B3-C7-C8 37°; C10-C13-B14-O15 1°; hydrogen bond O15-H···N12 2.25 Å      0.030
3          C1-O2-B3-O4 171°; O2-B3-O4-C5 -6°; B3-O4-C5-F6 -84°; O2-B3-C7-C8 -37°; C10-C13-B14-O15 -174°                                     0.272
4          C1-O2-B3-O4 -4°; O2-B3-O4-C5 158°; B3-O4-C5-F6 -91°; O2-B3-C7-C8 136°; C10-C13-B14-O15 -178°                                     0.295
5          C1-O2-B3-O4 -14°; O2-B3-O4-C5 -29°; B3-O4-C5-F6 -127°; O2-B3-C7-C8 173°; C10-C13-B14-O15 -1°                                     0.414

**CC(=O)Oc1ccc2ccc([N+](=O)[O-])cc2n1**

conformer  shape                                                      energy above the lowest (eV)
1          C1-C2-O4-C5 -180°; C2-O4-C5-C6 -60°; C10-C11-N12-O13 1°    0.000
2          C1-C2-O4-C5 -36°; C2-O4-C5-C6 155°; C10-C11-N12-O13 -180°  0.115

**F[C@@H]1CCC[C@@H]1C(F)(F)F**

conformer  shape             energy above the lowest (eV)
1          C5-C6-C7-F8 66°   0.000
2          C5-C6-C7-F8 178°  0.103

18
F[C@@H]1CCC[C@@H]1C(F)(F)F conformer 1, 0.000 eV
F 1.97 0.05 0.19
C 0.95 -0.15 -0.72
C 0.45 1.20 -1.19
C -0.47 1.70 -0.06
C -0.78 0.47 0.82
C -0.27 -0.72 -0.00
C -0.03 -1.98 0.79
F -1.19 -2.47 1.25
F 0.51 -2.93 0.02
F 0.77 -1.81 1.84
H 1.33 -0.80 -1.51
H 1.29 1.86 -1.40
H -0.11 1.06 -2.12
H -1.38 2.14 -0.47
H 0.02 2.48 0.53
H -0.22 0.52 1.75
H -1.83 0.37 1.06
H -1.00 -0.99 -0.77

18
F[C@@H]1CCC[C@@H]1C(F)(F)F conformer 2, 0.103 eV
F -0.47 -1.86 -1.46
C -0.14 -1.28 -0.25
C -1.36 -0.66 0.43
C -0.79 0.49 1.29
C 0.72 0.55 0.98
C 0.90 -0.18 -0.36
C 0.71 0.75 -1.54
F 0.90 0.14 -2.70
F -0.51 1.31 -1.57
F 1.60 1.76 -1.48
H 0.28 -2.08 0.38
H -1.91 -1.39 1.01
H -2.02 -0.28 -0.35
H -0.96 0.32 2.35
H -1.27 1.43 1.04
H 1.11 1.56 0.96
H 1.28 0.00 1.74
H 1.91 -0.58 -0.48

**F[C@@H]1CCC[C@H]1C(F)(F)F**

conformer  shape              energy above the lowest (eV)
1          C5-C6-C7-F8 -177°  0.000
2          C5-C6-C7-F8 -64°   0.058
3          C5-C6-C7-F8 61°    0.101

18
F[C@@H]1CCC[C@H]1C(F)(F)F conformer 1, 0.000 eV
F 1.69 1.60 0.09
C 0.42 1.10 0.40
C 0.55 0.08 1.51
C 1.00 -1.18 0.77
C 0.12 -1.18 -0.48
C -0.08 0.31 -0.83
C -1.51 0.64 -1.16
F -1.65 1.92 -1.53
F -1.97 -0.12 -2.16
F -2.32 0.44 -0.11
H -0.20 1.96 0.64
H -0.44 -0.08 1.95
H 1.22 0.42 2.29
H 0.89 -2.08 1.36
H 2.05 -1.08 0.50
H -0.85 -1.63 -0.25
H 0.55 -1.73 -1.31
H 0.52 0.61 -1.69

18
F[C@@H]1CCC[C@H]1C(F)(F)F conformer 2, 0.058 eV
F -0.48 0.88 2.13
C -0.09 1.03 0.79
C -1.31 0.85 -0.10
C -1.39 -0.67 -0.40
C -0.14 -1.30 0.24
C 0.83 -0.14 0.49
C 1.73 0.13 -0.69
F 2.53 -0.91 -0.94
F 1.05 0.37 -1.82
F 2.52 1.19 -0.49
H 0.38 2.01 0.71
H -1.17 1.42 -1.01
H -2.19 1.24 0.41
H -1.40 -0.84 -1.47
H -2.30 -1.11 0.01
H 0.30 -2.08 -0.38
H -0.39 -1.74 1.20
H 1.50 -0.32 1.33

18
F[C@@H]1CCC[C@H]1C(F)(F)F conformer 3, 0.101 eV
F -1.73 0.23 -1.67
C -0.85 -0.33 -0.76
C -1.53 -0.65 0.55
C -0.37 -0.74 1.56
C 0.81 0.03 0.93
C 0.25 0.65 -0.36
C 1.30 0.87 -1.41
F 1.88 -0.28 -1.79
F 0.80 1.44 -2.51
F 2.28 1.67 -0.96
H -0.42 -1.22 -1.23
H -2.19 0.19 0.79
H -2.14 -1.55 0.50
H -0.66 -0.31 2.52
H -0.10 -1.77 1.75
H 1.23 0.79 1.58
H 1.62 -0.66 0.68
H -0.21 1.62 -0.17

**Cc1cocc1CCO**

conformer  shape                                                energy above the lowest (eV)
1          C5-C6-C7-C8 95°; C6-C7-C8-O9 -63°; C7-C8-O9-H19 54°  0.000
2          C5-C6-C7-C8 84°; C6-C7-C8-O9 57°; C7-C8-O9-H19 -63°  0.027

19
Cc1cocc1CCO conformer 1, 0.000 eV
C 1.05 -0.09 -1.92
C 0.61 0.79 -0.81
C 0.46 2.14 -0.83
O 0.05 2.61 0.38
C -0.06 1.53 1.19
C 0.27 0.39 0.53
C 0.22 -1.01 1.06
C -1.09 -1.71 0.69
O -2.21 -1.06 1.26
H 0.27 -0.78 -2.23
H 1.34 0.50 -2.79
H 1.91 -0.69 -1.62
H 0.60 2.88 -1.60
H -0.36 1.72 2.20
H 0.31 -1.00 2.15
H 1.06 -1.59 0.66
H -1.18 -1.76 -0.40
H -1.09 -2.72 1.08
H -2.16 -0.13 1.01

19
Cc1cocc1CCO conformer 2, 0.027 eV
C -0.35 1.63 1.34
C -0.39 0.15 1.18
C -1.09 -0.75 1.92
O -0.85 -2.02 1.51
C 0.03 -1.93 0.48
C 0.35 -0.64 0.22
C 1.23 -0.11 -0.87
C 0.46 0.06 -2.18
O -0.66 0.92 -2.04
H -0.65 2.14 0.43
H -1.02 1.95 2.15
H 0.65 1.97 1.59
H -1.76 -0.64 2.75
H 0.33 -2.86 0.03
H 2.06 -0.80 -1.04
H 1.65 0.85 -0.57
H 0.16 -0.92 -2.56
H 1.10 0.53 -2.93
H -1.26 0.50 -1.42